# Calculated isomers of C9H11F (gas phase, 298.15 K, ±0.2 kcal/mol)

isomer	enthalpy above the lowest of these (kcal/mol)
C=CC/C=C/C=C/C=C\F	0.0
C=CC/C=C/C=C/C=C/F	0.5
C=CC/C=C/C=C\C=C/F	1.4
C=CC/C=C/C=C\C=C\F	1.8